Proton affinities (computed, isolated molecules, 298.15 K, machine-learned potential, ±2 kJ/mol)

**N#CC1CC(c2ccccc2)OC1=O**

ion formed	atom	proton affinity (kJ/mol)
N#CC1CC(c2ccccc2)OC1=[OH+]	O	811
[NH+]#CC1CC(c2ccccc2)OC1=O	N	788
N#CC1CC(c2ccccc2)[OH+]C1=O	O	738

**O=[N+]([O-])c1c[nH]c(C(F)(F)F)n1**

ion formed	atom	proton affinity (kJ/mol)
O=[N+]([O-])c1c[nH]c(C(F)(F)F)[nH+]1	N	832

**C#CCC(C=C)N=C=O**

ion formed	atom	proton affinity (kJ/mol)
C#CCC(C=C)[NH+]=C=O	N	803
C#CCC(C=C)N=C=[OH+]	O	739

**CC(=O)Oc1cccc2ccc(Cl)cc12**

ion formed	atom	proton affinity (kJ/mol)
CC(=[OH+])Oc1cccc2ccc(Cl)cc12	O	837
CC(=O)[OH+]c1cccc2ccc(Cl)cc12	O	761

**COC(=O)Cc1cc(O)on1**

ion formed	atom	proton affinity (kJ/mol)
COC(=O)Cc1cc(O)o[nH+]1	N	909
COC(=[OH+])Cc1cc(O)on1	O	884
COC(=O)Cc1cc([OH2+])on1	O	671

**O=CCOC(=O)c1cccc(Br)c1**

ion formed	atom	proton affinity (kJ/mol)
O=CCOC(=[OH+])c1cccc(Br)c1	O	838
O=CC[OH+]C(=O)c1cccc(Br)c1	O	768

**COCNC(=O)OCC(F)(F)F**

ion formed	atom	proton affinity (kJ/mol)
COCNC(=[OH+])OCC(F)(F)F	O	851

**COC(=O)C(CN)c1ncsc1COc1cnns1**

ion formed	atom	proton affinity (kJ/mol)
COC(=O)C(C[NH3+])c1ncsc1COc1cnns1	N	979
COC(=O)C(CN)c1[nH+]csc1COc1cnns1	N	948
COC(=O)C(CN)c1ncsc1COc1c[nH+]ns1	N	928
COC(=O)C(CN)c1ncsc1COc1cn[nH+]s1	N	915